# Calculated acidities (gas phase, 298.15 K, ±0.5 kcal/mol)

## C#CCC(=O)NCOC(C)=O

ion formed	atom	deprotonation enthalpy (kcal/mol)
C#C[CH-]C(=O)NCOC(C)=O	C	350.7
C#CCC(=O)[N-]COC(C)=O	N	351.5
C#CCC(=O)NCOC([CH2-])=O	C	361.7
[C-]#CCC(=O)NCOC(C)=O	C	365.7

## CC(CCS)C(=O)O

ion formed	atom	deprotonation enthalpy (kcal/mol)
CC(CCS)C(=O)[O-]	O	337.2
CC(CC[S-])C(=O)O	S	348.0
C[C-](CCS)C(=O)O	C	363.1

## CSC(N)Cc1ccc(N)cc1

ion formed	atom	deprotonation enthalpy (kcal/mol)
CSC(N)Cc1ccc([NH-])cc1	N	362.2

## O=C(OCC(F)(F)F)c1cccc(CO)c1

ion formed	atom	deprotonation enthalpy (kcal/mol)
O=C(OCC(F)(F)F)c1cccc(C[O-])c1	O	361.8